Effects of one substituent (calculated, isolated molecules, 298.15 K, ±0.5 kcal/mol):

Bond dissociation enthalpy:

substituent: molecule | product | bond dissociation enthalpy (kcal/mol)
cyclopropyl: N#CCC(C=O)CC1CC1 | N#CC[CH]CC1CC1 + [CH]=O | 83.4
trimethylsilyl: C[Si](C)(C)CC(C=O)CC#N | C[Si](C)(C)C[CH]CC#N + [CH]=O | 79.5
H: CC(C=O)CC#N | C[CH]CC#N + [CH]=O | 83.0
trifluoromethoxy: N#CCC(C=O)COC(F)(F)F | N#CC[CH]COC(F)(F)F + [CH]=O | 83.5
phenyl: N#CCC(C=O)Cc1ccccc1 | N#CC[CH]Cc1ccccc1 + [CH]=O | 83.2
4-(trifluoromethyl)phenyl: N#CCC(C=O)Cc1ccc(C(F)(F)F)cc1 | N#CC[CH]Cc1ccc(C(F)(F)F)cc1 + [CH]=O | 82.7
dihydroxyboryl: N#CCC(C=O)CB(O)O | N#CC[CH]CB(O)O + [CH]=O | 82.5

Deprotonation enthalpy:

substituent: molecule | product | deprotonation enthalpy (kcal/mol)
carboxy: CC(=O)OCCCCCC(=O)O | CC(=O)OCCCC[CH-]C(=O)O | 363.4
acetyl: CC(=O)CCCCCOC(C)=O | CC(=O)[CH-]CCCCOC(C)=O | 361.8
formyl: CC(=O)OCCCCCC=O | CC(=O)OCCCC[CH-]C=O | 356.4
nitro: CC(=O)OCCCCC[N+](=O)[O-] | CC(=O)OCCCC[CH-][N+](=O)[O-] | 349.6
cyano: CC(=O)OCCCCCC#N | CC(=O)OCCCC[CH-]C#N | 369.4
methoxycarbonyl: COC(=O)CCCCCOC(C)=O | COC(=O)[CH-]CCCCOC(C)=O | 365.4
methylsulfonyl: CC(=O)OCCCCCS(C)(=O)=O | CC(=O)OCCCC[CH-]S(C)(=O)=O | 366.9
carbamoyl: CC(=O)OCCCCCC(N)=O | CC(=O)OCCCC[CH-]C(N)=O | 371.3

Oxime formation with NO:

substituent: molecule | product | reaction enthalpy (kcal/mol)
acetamido: CSCC(=O)CNC(C)=O | CSCC(CNC(C)=O)=NO + O | -10.6
tert-butyl: CSCC(=O)CC(C)(C)C | CSCC(CC(C)(C)C)=NO + O | -10.8
2-hydroxyethyl: CSCC(=O)CCCO | CSCC(CCCO)=NO + O | -9.6
chloro: CSCC(=O)CCl | CSCC(CCl)=NO + O | -11.7
bromo: CSCC(=O)CBr | CSCC(CBr)=NO + O | -12.4
carboxy: CSCC(=O)CC(=O)O | CSCC(CC(=O)O)=NO + O | -12.3
mercapto: CSCC(=O)CS | CSCC(CS)=NO + O | -11.6
amino: CSCC(=O)CN | CSCC(CN)=NO + O | -10.5
fluoro: CSCC(=O)CF | CSCC(CF)=NO + O | -11.4
isopropyl: CSCC(=O)CC(C)C | CSCC(CC(C)C)=NO + O | -10.6
benzyl: CSCC(=O)CCc1ccccc1 | CSCC(CCc1ccccc1)=NO + O | -10.4
cyano: CSCC(=O)CC#N | CSCC(CC#N)=NO + O | -11.9
nitro: CSCC(=O)C[N+](=O)[O-] | CSCC(C[N+](=O)[O-])=NO + O | -13.5
2-thienyl: CSCC(=O)Cc1cccs1 | CSCC(Cc1cccs1)=NO + O | -11.8
H: CSCC(C)=O | CSCC(C)=NO + O | -11.4
cyclopropyl: CSCC(=O)CC1CC1 | CSCC(CC1CC1)=NO + O | -10.9
vinyl: C=CCC(=O)CSC | C=CCC(CSC)=NO + O | -11.6
dimethylamino: CSCC(=O)CN(C)C | CSCC(CN(C)C)=NO + O | -11.9
ethynyl: C#CCC(=O)CSC | C#CCC(CSC)=NO + O | -11.3
carbamoyl: CSCC(=O)CC(N)=O | CSCC(CC(N)=O)=NO + O | -10.1